# Calculated geometry and vibrations (isolated molecules, Å, at the energy minimum)

## C[S@@](=O)[C@H](O)[C@H](O)CCN, C5H13NO3S

Vibrational wavenumbers, cm⁻¹: 63, 110, 143, 168, 202, 230, 242, 251, 279, 305, 319, 371, 408, 429, 449, 488, 550, 702, 720, 740, 792, 881, 908, 948, 962, 976, 1012, 1055, 1066, 1091, 1094, 1129, 1156, 1209, 1241, 1279, 1289, 1326, 1334, 1345, 1388, 1409, 1435, 1441, 1458, 1468, 1476, 1528, 1582, 1654, 2992, 3024, 3038, 3047, 3051, 3056, 3077, 3097, 3155, 3169, 3472, 3586, 3780
Zero-point energy: 122.4 kcal/mol
Entropy at 298.15 K (vibrations below 60 cm^-1 counted as 60): 432.1 J/(mol K)
Rotational constants (GHz): 1.639, 0.899, 0.771

23
C[S@@](=O)[C@H](O)[C@H](O)CCN C5H13NO3S
H 0.934 2.170 0.372
H 0.688 0.613 2.083
H 2.660 -2.560 1.550
H 0.908 -2.318 1.850
H 2.124 -1.338 2.736
C 0.081 1.500 0.244
H 0.774 0.823 -1.684
C -1.360 0.574 -1.721
H -1.068 -0.804 0.358
C -0.109 1.309 -1.265
H -1.622 1.468 1.145
H -0.494 -1.287 -1.593
C 1.884 -1.842 1.801
H -2.240 1.055 -1.293
S 1.854 -0.643 0.472
O 1.460 -1.403 -0.751
N -1.354 -0.832 -1.301
O -1.036 2.159 0.817
O -0.734 -0.561 1.271
H -2.138 -1.332 -1.696
H -1.429 0.676 -2.807
C 0.371 0.260 1.098
H -0.155 2.314 -1.688

## CN/C=C/C(=O)n1ccnn1, C6H8N4O

Vibrational wavenumbers, cm⁻¹: 62, 74, 95, 130, 160, 198, 231, 258, 281, 378, 461, 501, 609, 629, 707, 747, 809, 823, 858, 893, 957, 998, 1014, 1016, 1059, 1102, 1133, 1161, 1170, 1216, 1272, 1293, 1318, 1332, 1406, 1466, 1473, 1494, 1520, 1533, 1560, 1665, 1759, 3033, 3094, 3157, 3194, 3251, 3283, 3311, 3691
Zero-point energy: 92.7 kcal/mol
Entropy at 298.15 K (vibrations below 60 cm^-1 counted as 60): 425.1 J/(mol K)
Rotational constants (GHz): 2.723, 0.579, 0.479

19
CN/C=C/C(=O)n1ccnn1 C6H8N4O
H 0.343 -0.760 3.672
H 1.957 -1.317 -1.060
C -0.397 -0.149 3.192
N -1.419 0.851 1.483
N 1.091 -0.441 -2.710
N -2.071 1.165 2.555
H -0.506 0.507 -0.698
H 0.221 0.429 -4.376
C 0.076 0.399 -3.301
O 1.427 -1.209 1.364
N -0.392 0.049 1.851
H -0.920 0.009 -3.087
H 1.756 -0.894 -3.305
H -1.853 0.695 4.627
C 1.158 -0.665 -1.389
C 0.316 -0.145 -0.460
C -1.472 0.567 3.631
C 0.547 -0.504 0.917
H 0.140 1.413 -2.906

## CN/C=C\C(=O)n1ccnn1, C6H8N4O

Vibrational wavenumbers, cm⁻¹: 45, 72, 86, 123, 148, 204, 221, 345, 370, 379, 512, 613, 630, 706, 739, 765, 792, 807, 872, 891, 955, 996, 1016, 1027, 1058, 1108, 1145, 1155, 1180, 1189, 1225, 1295, 1340, 1354, 1399, 1463, 1478, 1496, 1519, 1532, 1541, 1670, 1722, 3044, 3112, 3139, 3174, 3267, 3283, 3311, 3496
Zero-point energy: 92.9 kcal/mol
Entropy at 298.15 K (vibrations below 60 cm^-1 counted as 60): 420.0 J/(mol K)
Rotational constants (GHz): 4.365, 0.526, 0.471

19
CN/C=C\C(=O)n1ccnn1 C6H8N4O
H -1.097 2.166 3.535
H -0.288 0.320 2.008
H 2.988 -2.697 -3.223
C 2.042 -1.804 -1.434
C -0.664 0.577 -0.526
C 2.266 -2.052 -2.757
C -1.313 1.165 0.528
H -2.122 1.856 0.327
N 1.017 -0.915 -1.434
H -2.510 2.274 2.481
N 1.382 -1.316 -3.499
O 0.835 -0.678 0.812
C 0.398 -0.336 -0.283
H -0.957 0.802 -1.536
H 2.486 -2.150 -0.521
H -2.283 0.852 3.505
C -1.769 1.595 2.896
N 0.630 -0.631 -2.700
N -1.043 0.968 1.818

## COC(=O)c1ccc2ccc(C(C)C)cc2n1, C14H15NO2

Vibrational wavenumbers, cm⁻¹: 32, 35, 78, 87, 96, 150, 169, 182, 190, 232, 249, 262, 274, 313, 328, 358, 383, 430, 433, 489, 499, 563, 587, 617, 630, 684, 705, 771, 789, 805, 823, 838, 878, 899, 916, 934, 964, 971, 974, 984, 1002, 1016, 1062, 1127, 1139, 1162, 1168, 1177, 1186, 1216, 1226, 1235, 1276, 1315, 1349, 1352, 1363, 1374, 1403, 1420, 1424, 1466, 1475, 1491, 1493, 1497, 1498, 1506, 1510, 1516, 1549, 1606, 1641, 1673, 1771, 3033, 3034, 3042, 3064, 3106, 3111, 3118, 3120, 3145, 3172, 3181, 3183, 3188, 3190, 3229
Zero-point energy: 164.7 kcal/mol
Entropy at 298.15 K (vibrations below 60 cm^-1 counted as 60): 524.1 J/(mol K)
Rotational constants (GHz): 1.088, 0.221, 0.192

32
COC(=O)c1ccc2ccc(C(C)C)cc2n1 C14H15NO2
C -0.086 0.508 -0.103
C -2.700 3.023 -0.634
C -0.023 -0.872 0.211
H 3.019 -2.916 1.912
C 1.116 1.232 -0.296
H 1.514 -2.676 2.798
H 1.967 -4.290 2.237
H 3.331 -1.288 0.221
C 1.180 -1.521 0.331
H -0.361 4.222 -0.946
H -0.960 -1.395 0.353
C -1.358 2.365 -0.502
C 1.978 -3.230 1.984
C 1.886 -3.790 -0.466
H 3.270 1.101 -0.321
C 2.378 -0.784 0.131
H -5.131 3.198 -1.564
H 1.348 -3.650 -1.402
H -5.721 2.015 -0.361
H 0.213 -3.337 0.784
C 1.017 2.606 -0.605
H -5.115 3.615 0.157
O -3.718 2.193 -0.424
C 1.243 -2.992 0.666
O -2.826 4.193 -0.907
C -0.221 3.179 -0.710
H 1.917 3.187 -0.756
C 2.351 0.550 -0.172
N -1.314 1.085 -0.209
C -5.005 2.804 -0.559
H 1.891 -4.854 -0.227
H 2.920 -3.479 -0.622

## C[S@@](=O)[C@H]1NC(=O)[C@H]1C(C)(C)C, C8H15NO2S

Vibrational wavenumbers, cm⁻¹: 41, 83, 88, 130, 154, 184, 217, 224, 233, 262, 274, 286, 294, 328, 357, 374, 393, 407, 425, 531, 574, 662, 680, 709, 802, 826, 911, 943, 948, 954, 960, 971, 972, 1014, 1060, 1061, 1087, 1104, 1159, 1179, 1219, 1263, 1277, 1292, 1304, 1328, 1348, 1370, 1406, 1414, 1440, 1461, 1473, 1489, 1493, 1496, 1516, 1516, 1528, 1858, 3028, 3030, 3036, 3037, 3039, 3070, 3099, 3104, 3107, 3122, 3125, 3130, 3146, 3157, 3605
Zero-point energy: 141.8 kcal/mol
Entropy at 298.15 K (vibrations below 60 cm^-1 counted as 60): 480.4 J/(mol K)
Rotational constants (GHz): 1.181, 0.683, 0.500

27
C[S@@](=O)[C@H]1NC(=O)[C@H]1C(C)(C)C C8H15NO2S
C -2.004 0.951 -0.330
H 2.278 -1.024 2.805
O -0.348 1.369 2.642
H 1.419 -0.272 4.171
H -1.908 0.960 0.754
H -1.116 1.076 -2.891
H -3.021 0.649 -0.582
C 1.554 -0.500 -1.127
H 0.577 1.428 -1.269
H 2.367 0.759 3.070
C 1.143 0.540 0.639
C -1.217 0.055 -2.518
C 0.428 0.478 -0.754
S 0.257 0.099 2.171
H 3.006 -0.680 0.458
H -0.491 -0.572 -3.034
C -1.010 0.006 -1.001
H -2.219 -0.297 -2.764
C -1.234 -1.432 -0.533
N 2.067 -0.474 0.158
C 1.749 -0.135 3.144
O 1.914 -1.076 -2.115
H -2.246 -1.742 -0.795
H 1.580 1.518 0.863
H -1.861 1.974 -0.683
H -0.539 -2.116 -1.023
H -1.124 -1.539 0.544